Heats of reaction (calculated, gas phase, 298.15 K, machine-learned potential, ±3 kJ/mol)

reaction: ΔH (kJ/mol)
- CC(=O)NCNCC1CC1 + C (methane) ⇌ CC1CC1 (methylcyclopropane) + CNCNC(C)=O: 21.7
- NCc1cccc(NCC(=O)O)c1 + O[N+](=O)[O-] (nitric acid) ⇌ NCc1cc(NCC(=O)O)cc([N+](=O)[O-])c1 + O (water): -131.7
- CC(CO)CC#N ⇌ C=C(C)CC#N + O (water): 35.5
- C=NOC(=O)CCC(=O)O + CN (methylamine) ⇌ C=NOC(=O)CCC(=O)NC + O (water): -30.0
- CC1CC(NO)N(C)CC1B(O)O + ClCl (chlorine) ⇌ CC1CC(NO)N(CCl)CC1B(O)O + Cl (hydrogen chloride): -123.7
- O=CC1CCCC(Br)C1 + ClCl (chlorine) ⇌ O=CC1CCCC(Cl)(Br)C1 + Cl (hydrogen chloride): -118.1